## Calculated conformers (isolated molecules, atoms numbered as in the SMILES, hydrogens last, ±0.1 kcal/mol)

### CO[C@H]1C[C@H](S)c2ccccc21

conformer	shape	energy above the lowest (kcal/mol)
1	C1-O2-C3-C4 180°; C4-C5-S6-H20 -63°	0.00
2	C1-O2-C3-C4 179°; C4-C5-S6-H20 74°	0.67
3	C1-O2-C3-C4 80°; C4-C5-S6-H20 -63°	0.94
4	C1-O2-C3-C4 73°; C4-C5-S6-H20 -161°	1.02
5	C1-O2-C3-C4 -60°; C4-C5-S6-H20 -65°	1.35

### C=C/C=C(/B(O)O)C(=O)Cl

conformer	shape	energy above the lowest (kcal/mol)
1	C1-C2-C3-C4 179°; C3-C4-B5-O6 162°; C4-B5-O6-H15 -3°; C4-B5-O7-H16 178°; C3-C4-C8-O9 -145°; hydrogen bond O6-H···O9 1.99 Å	0.00
2	C1-C2-C3-C4 179°; C3-C4-B5-O6 -165°; C4-B5-O6-H15 -180°; C4-B5-O7-H16 -175°; C3-C4-C8-O9 54°	5.32
3	C1-C2-C3-C4 38°; C3-C4-B5-O6 -178°; C4-B5-O6-H15 -180°; C4-B5-O7-H16 -179°; C3-C4-C8-O9 -104°	8.83
4	C1-C2-C3-C4 -37°; C3-C4-B5-O6 145°; C4-B5-O6-H15 -3°; C4-B5-O7-H16 -9°; C3-C4-C8-O9 -79°	9.90

### C=C/C=C(\B(O)O)C(=O)Cl

conformer	shape	energy above the lowest (kcal/mol)
1	C1-C2-C3-C4 179°; C3-C4-B5-O6 -176°; C4-B5-O6-H15 0°; C4-B5-O7-H16 180°; C3-C4-C8-O9 175°; hydrogen bond O6-H···O9 1.87 Å	0.00
2	C1-C2-C3-C4 176°; C3-C4-B5-O6 -34°; C4-B5-O6-H15 -8°; C4-B5-O7-H16 5°; C3-C4-C8-O9 -153°; hydrogen bond O7-H···O9 2.02 Å	4.91

### CC(=O)CC(=O)Nc1cccc(C(N)=O)c1

conformer	shape	energy above the lowest (kcal/mol)
1	C1-C2-C4-C5 157°; C2-C4-C5-O6 -160°; C4-C5-N7-C8 180°; C5-N7-C8-C9 168°; C11-C12-C13-N14 -165°; hydrogen bond N7-H···O3 1.87 Å	0.00
2	C1-C2-C4-C5 146°; C2-C4-C5-O6 -152°; C4-C5-N7-C8 177°; C5-N7-C8-C9 -174°; C11-C12-C13-N14 167°; hydrogen bond N7-H···O3 1.90 Å	0.08
3	C1-C2-C4-C5 -147°; C2-C4-C5-O6 152°; C4-C5-N7-C8 -178°; C5-N7-C8-C9 4°; C11-C12-C13-N14 -17°; hydrogen bond N7-H···O3 1.90 Å	0.59
4	C1-C2-C4-C5 144°; C2-C4-C5-O6 -150°; C4-C5-N7-C8 179°; C5-N7-C8-C9 -1°; C11-C12-C13-N14 -17°; hydrogen bond N7-H···O3 1.91 Å	0.63